# Conformers, computed (gas phase, atoms numbered as in the SMILES, hydrogens last, machine-learned potential, ±0.4 kJ/mol)

## CS(=O)(=O)[C@@]12[C@H](C(F)F)[C@H](NO)[C@@H]1C[C@H](F)C[C@]2(Cl)C(F)F

| conformer | shape | energy above the lowest (kJ/mol) |
| --- | --- | --- |
| 1 | C1-S2-C5-C6 -146°; C5-C6-C7-F8 73°; C6-C10-N11-O12 105°; C10-N11-O12-H30 -102°; C17-C18-C20-F21 -41° | 0.00 |
| 2 | C1-S2-C5-C6 65°; C5-C6-C7-F8 48°; C6-C10-N11-O12 83°; C10-N11-O12-H30 -136°; C17-C18-C20-F21 52° | 0.88 |
| 3 | C1-S2-C5-C6 99°; C5-C6-C7-F8 170°; C6-C10-N11-O12 88°; C10-N11-O12-H30 -115°; C17-C18-C20-F21 71° | 5.52 |
| 4 | C1-S2-C5-C6 65°; C5-C6-C7-F8 -98°; C6-C10-N11-O12 97°; C10-N11-O12-H30 -105°; C17-C18-C20-F21 160° | 10.07 |
| 5 | C1-S2-C5-C6 -157°; C5-C6-C7-F8 -45°; C6-C10-N11-O12 69°; C10-N11-O12-H30 122°; C17-C18-C20-F21 51° | 12.52 |

## CS(=O)(=O)[C@@]12C[C@@H](Br)N[C@@]1(S(=O)(=O)c1nnco1)OCN2

| conformer | shape | energy above the lowest (kJ/mol) |
| --- | --- | --- |
| 1 | C1-S2-C5-C6 -99°; N9-C10-S11-O12 -41°; C10-S11-C14-N15 -59°; hydrogen bond N9-H···N15 2.16 Å | 0.00 |
| 2 | C1-S2-C5-C6 -98°; N9-C10-S11-O12 114°; C10-S11-C14-N15 85° | 5.34 |
| 3 | C1-S2-C5-C6 -96°; N9-C10-S11-O12 -174°; C10-S11-C14-N15 -62°; hydrogen bond N21-H···O12 2.29 Å | 8.36 |
| 4 | C1-S2-C5-C6 -99°; N9-C10-S11-O12 100°; C10-S11-C14-N15 -96° | 8.40 |

## CS(=O)(=O)[C@@]12C[C@@H](Br)N[C@]1(S(=O)(=O)c1nnco1)OCN2

| conformer | shape | energy above the lowest (kJ/mol) |
| --- | --- | --- |
| 1 | C1-S2-C5-C6 -39°; N9-C10-S11-O12 -54°; C10-S11-C14-N15 47°; hydrogen bond N21-H···O4 2.24 Å | 0.00 |
| 2 | C1-S2-C5-C6 -55°; N9-C10-S11-O12 -68°; C10-S11-C14-N15 79° | 4.67 |
| 3 | C1-S2-C5-C6 56°; N9-C10-S11-O12 -50°; C10-S11-C14-N15 -38° | 9.69 |
| 4 | C1-S2-C5-C6 -175°; N9-C10-S11-O12 -171°; C10-S11-C14-N15 48°; hydrogen bond N9-H···N15 2.14 Å | 12.11 |
| 5 | C1-S2-C5-C6 52°; N9-C10-S11-O12 179°; C10-S11-C14-N15 52°; hydrogen bond N9-H···N15 2.29 Å | 15.02 |

## CS(=O)(=O)[C@@]12C[C@H](Br)N[C@]1(S(=O)(=O)c1nnco1)OCN2

| conformer | shape | energy above the lowest (kJ/mol) |
| --- | --- | --- |
| 1 | C1-S2-C5-C6 58°; N9-C10-S11-O12 177°; C10-S11-C14-N15 -37° | 0.00 |
| 2 | C1-S2-C5-C6 -59°; N9-C10-S11-O12 -70°; C10-S11-C14-N15 30° | 12.80 |
| 3 | C1-S2-C5-C6 -63°; N9-C10-S11-O12 42°; C10-S11-C14-N15 58°; hydrogen bond N9-H···N15 2.27 Å | 13.96 |
| 4 | C1-S2-C5-C6 71°; N9-C10-S11-O12 -64°; C10-S11-C14-N15 20° | 22.38 |